Isomers, calculated (isolated molecules, 298.15 K)

C14H18O (±1 kJ/mol):

isomer: enthalpy above the lowest of these (kJ/mol)
CCCC(=O)/C=C/CCc1ccccc1: 0.0
CCCC(=O)/C=C\CCc1ccccc1: 3.0

C10H9N3O3 (±3 kJ/mol):

COC(=O)c1ccc(OC)c2nnncc12: 333.3
O=[N+]([O-])c1[nH]ncc1[C@@H](O)c1ccccc1: 464.4
CC(=O)Oc1nc2ccc(C(N)=O)cc2[nH]1: 0.0
NCc1cc(-c2ccc([N+](=O)[O-])cc2)on1: 514.4
CCOc1ccnc2cc(C(=O)O)nnc12: 202.5
CC(=O)c1occc1C(=O)Nc1ccn[nH]1: 176.8
O=C(Cc1ncon1)c1ccccc1NO: 388.0
COCOc1cnc(C#N)c(CO)c1C#N: 310.9

C8H9BFNO3 (±3 kJ/mol):

O=N[C@@H](CB(O)O)c1ccc(F)cc1: 96.8
O/N=C(\Cc1ccc(F)cc1)B(O)O: 16.2
O/N=C(\CB(O)O)c1ccc(F)cc1: 0.0

C6H11FN2O2 (±0.9 kJ/mol):

CN[C@@]1(C(N)=O)OCC[C@H]1F: 4.9
CN[C@@]1(C(N)=O)OCC[C@@H]1F: 0.0

C10H14O4Si (±3 kJ/mol):

COc1ccc(COC(=O)OC[SiH3])cc1: 175.4
COC(=O)CO[SiH2]c1ccc(OC)cc1: 59.0
COc1ccc(CO[SiH2]CC(=O)O)cc1: 0.0
COc1ccc([SiH2]OCCC(=O)O)cc1: 6.8

C15H16O (±1.1 kJ/mol):

C#CC/C=C\O[C@@H](C=C)Cc1ccccc1: 0.0
C#CC/C=C/O[C@@H](C=C)Cc1ccccc1: 3.9